**Isomers, calculated (gas phase, 298.15 K, ±0.2 kcal/mol)**

C6H16Si2

isomer	enthalpy above the lowest of these (kcal/mol)
C[Si](C)(C)/C=C/C[SiH3]	0.0
C[Si](C)(C)/C=C\C[SiH3]	1.6

C8H9BN4O5S

isomer	enthalpy above the lowest of these (kcal/mol)
C=C(/C=N\O)N(B(O)O)S(=O)(=O)c1[nH]ccc1C#N	0.0
C=C(/C=N/O)N(B(O)O)S(=O)(=O)c1[nH]ccc1C#N	0.4